## Calculated heats of reaction (isolated molecules, 298.15 K, ±0.6 kcal/mol)

reaction: type, heat of reaction (kcal/mol), Gibbs energy of reaction (kcal/mol)
CCc1cc(F)n[nH]1 + ClCl → CCc1[nH]nc(F)c1Cl + Cl: chlorination of the aromatic ring, -25.3, -24.9
CCc1cc(F)n[nH]1 + ClCl → Fc1cc(CCCl)[nH]n1 + Cl: chlorination of a saturated carbon, -28.7, -27.8
CCc1cc(F)n[nH]1 + ClCl → CC(Cl)c1cc(F)n[nH]1 + Cl: chlorination of a saturated carbon, -29.4, -28.4
CCc1cc(F)n[nH]1 + C → CC + Cc1cc(F)n[nH]1: exchange of groups with methane, 2.3, 1.1
NCCC(O)O + C → CC(O)O + CCN: exchange of groups with methane, 6.0, 3.2
NCCC(O)O → NCC=CO + O: loss of water, 14.8, 3.5
NCCC(O)O + ClCl → NC(Cl)CC(O)O + Cl: chlorination of a saturated carbon, -35.0, -34.4
NCCC(O)O + C → CCCN + OCO: exchange of groups with methane, 11.7, 9.1
FC(Cl)C1CC1 + [H][H] → CC(C)C(F)Cl: opening of the three-membered ring with hydrogen, -38.4, -30.2
FC(Cl)C1CC1 → FC=C1CC1 + Cl: loss of hydrogen chloride, 27.4, 16.5
FC(Cl)C1CC1 + ClCl → FC(Cl)C1CC1Cl + Cl: chlorination of a saturated carbon, -27.0, -26.5
FC(Cl)C1CC1 + C → CC1CC1 + FCCl: exchange of groups with methane, 8.5, 6.5
C=C(Oc1ccccc1)C1CO1 + O[N+](=O)[O-] → C=C(Oc1ccccc1[N+](=O)[O-])C1CO1 + O: nitration of the aromatic ring with nitric acid, -25.9, -24.1
C=C(Oc1ccccc1)C1CO1 + ClCl → C=C(Oc1cccc(Cl)c1)C1CO1 + Cl: chlorination of the aromatic ring, -28.8, -28.3
C=C(Oc1ccccc1)C1CO1 + [H][H] → CC(Oc1ccccc1)C1CO1: hydrogenation of the C=C bond, -28.2, -19.5
C=C(Oc1ccccc1)C1CO1 + O → CC(O)(Oc1ccccc1)C1CO1: addition of water to the C=C bond, -18.6, -6.6
NC(=O)C1=CCCC1c1ccc(F)cc1 + [H][H] → NC(=O)C1CCCC1c1ccc(F)cc1: hydrogenation of the C=C bond, -25.6, -16.7
NC(=O)C1=CCCC1c1ccc(F)cc1 + Cl → NC(=O)C1(Cl)CCCC1c1ccc(F)cc1: addition of hydrogen chloride to the C=C bond, -13.0, -1.9
NC(=O)C1=CCCC1c1ccc(F)cc1 + Br → NC(=O)C1(Br)CCCC1c1ccc(F)cc1: addition of hydrogen bromide to the C=C bond, -14.3, -3.0
NC(=O)C1=CCCC1c1ccc(F)cc1 + Br → NC(=O)C1C(Br)CCC1c1ccc(F)cc1: addition of hydrogen bromide to the C=C bond, -15.1, -4.0
C=CCOC=CC=O + [H][H] → CCCOC=CC=O: hydrogenation of the C=C bond, -30.9, -22.1
C=CCOC=CC=O + C → C=CC + COC=CC=O: exchange of groups with methane, 3.6, 1.9
C=CCOC=CC=O + CO → C=CCOC=CC(O)OC: addition of methanol to the carbonyl group, -5.6, 7.0
C=CCOC=CC=O + NO → C=CCOC=CC=NO + O: oxime formation, -11.4, -9.8